Distorted molecules, calculated positions (Å), displacements from the relaxed shape (Å), forces (eV/Å, ±0.009) and work on the way back, half of force times distance (eV). Atoms in the order of the SMILES, hydrogens last

O=C(O)[C@H]1CN1c1ccc([N+](=O)[O-])cc1

23
positions, displacements, forces, work
O 0.93 -3.38 3.00 -0.01 0.04 -0.01 0.12 -3.70 0.80 0.08
C 0.94 -2.25 2.73 0.01 0.00 -0.03 1.33 3.73 0.88 0.01
O 1.80 -1.35 3.35 0.04 0.02 0.01 -0.90 -0.51 -0.92 0.03
C 0.00 -1.65 1.80 0.02 -0.01 0.03 -1.48 1.63 -0.78 0.03
C -1.03 -0.60 2.26 -0.02 0.02 0.02 0.67 -1.03 -1.46 0.03
N 0.14 -0.23 1.50 -0.03 0.00 0.01 0.54 -0.34 1.05 0.00
C 0.05 0.25 0.20 0.01 0.01 0.03 0.72 -1.38 -0.54 0.01
C -0.80 1.26 -0.06 0.03 -0.03 0.05 -1.42 2.20 -2.74 0.12
C -0.93 1.78 -1.41 -0.02 -0.02 -0.01 1.13 -0.34 1.07 0.01
C -0.07 1.27 -2.38 0.05 0.02 0.01 -1.61 0.24 0.15 0.04
N -0.20 1.77 -3.78 0.00 -0.02 -0.03 0.07 1.15 1.26 0.03
O -1.00 2.74 -3.93 -0.02 0.04 0.01 1.39 -1.88 -0.48 0.05
O 0.56 1.26 -4.59 0.05 -0.02 0.01 -0.96 0.62 -0.16 0.03
C 0.77 0.20 -2.10 0.02 0.00 0.03 0.40 0.23 -1.48 0.02
C 0.84 -0.32 -0.84 0.01 -0.02 0.00 -1.10 1.18 1.15 0.02
H 1.63 -0.51 2.88 0.02 0.00 -0.03 0.17 -0.05 0.24 0.00
H -0.33 -2.28 1.00 0.00 0.01 0.03 -0.14 -0.36 -0.29 0.01
H -1.05 -0.33 3.28 -0.02 0.00 0.00 0.11 0.45 1.21 0.00
H -1.99 -0.61 1.76 -0.04 -0.01 0.05 0.08 -0.09 -0.10 0.00
H -1.42 1.73 0.67 0.01 0.02 -0.01 -0.04 -0.16 0.45 0.00
H -1.59 2.62 -1.63 -0.01 0.00 0.01 0.10 -0.40 0.09 0.00
H 1.37 -0.19 -2.92 0.02 0.01 0.01 -0.07 -0.03 0.30 0.00
H 1.49 -1.10 -0.63 -0.01 0.02 -0.01 0.87 -1.15 0.31 0.02

Sum of the work: 0.55 eV. Energy above the relaxed shape: 0.55 eV

O/N=C/C=C/Br

10
positions, displacements, forces, work
O 2.78 0.02 0.06 0.03 -0.04 0.02 -0.68 0.11 -0.92 0.02
N 1.52 0.02 -0.66 -0.02 0.02 0.00 2.12 -0.23 0.16 0.02
C 0.57 0.00 0.17 0.02 -0.02 0.01 -2.39 0.39 0.36 0.03
C -0.82 -0.03 -0.40 -0.03 0.00 -0.02 2.53 -0.02 1.48 0.05
C -1.82 0.00 0.45 0.03 0.02 0.02 -1.93 -0.08 -1.15 0.04
Br -3.62 -0.09 -0.24 -0.01 0.00 -0.03 0.65 0.07 0.46 0.01
H 3.42 0.05 -0.67 0.02 0.01 0.00 -0.35 -0.01 0.32 0.00
H 0.67 0.08 1.26 -0.05 0.01 0.03 0.30 -0.20 -0.51 0.02
H -0.89 -0.10 -1.45 0.01 -0.02 0.00 -0.33 -0.05 -1.04 0.00
H -1.76 0.08 1.50 0.03 0.05 -0.01 0.06 0.02 0.84 0.00

Sum of the work: 0.20 eV. Energy above the relaxed shape: 0.21 eV